Computed conformers of N#CCC(=O)/C=C/CF (gas phase, atoms numbered as in the SMILES, hydrogens last, ±0.1 kcal/mol):

conformer	shape	energy above the lowest (kcal/mol)
1	C2-C3-C4-O5 138°; C3-C4-C6-C7 178°; C6-C7-C8-F9 -3°	0.00
2	C2-C3-C4-O5 -122°; C3-C4-C6-C7 1°; C6-C7-C8-F9 -1°	0.22
3	C2-C3-C4-O5 119°; C3-C4-C6-C7 -3°; C6-C7-C8-F9 129°	1.00
4	C2-C3-C4-O5 -142°; C3-C4-C6-C7 175°; C6-C7-C8-F9 133°	1.19
5	C2-C3-C4-O5 0°; C3-C4-C6-C7 0°; C6-C7-C8-F9 0°	1.51